# Conformers, computed (gas phase, atoms numbered as in the SMILES, hydrogens last, machine-learned potential, ±0.4 kJ/mol)

## C#COc1nc(OCc2ncno2)cc(C(F)(F)F)c1OCC

| conformer | shape | relative energy (kJ/mol) |
| --- | --- | --- |
| 1 | C2-O3-C4-N5 -10°; N5-C6-O7-C8 -3°; C6-O7-C8-C9 68°; O7-C8-C9-N10 23°; C14-C15-C16-F17 4° | 0.0 |
| 2 | C2-O3-C4-N5 -10°; N5-C6-O7-C8 -1°; C6-O7-C8-C9 67°; O7-C8-C9-N10 22°; C14-C15-C16-F17 -116° | 0.0 |
| 3 | C2-O3-C4-N5 9°; N5-C6-O7-C8 3°; C6-O7-C8-C9 -68°; O7-C8-C9-N10 -22°; C14-C15-C16-F17 4° | 0.2 |
| 4 | C2-O3-C4-N5 2°; N5-C6-O7-C8 1°; C6-O7-C8-C9 -67°; O7-C8-C9-N10 162°; C14-C15-C16-F17 -123° | 1.2 |
| 5 | C2-O3-C4-N5 0°; N5-C6-O7-C8 0°; C6-O7-C8-C9 178°; O7-C8-C9-N10 113°; C14-C15-C16-F17 5° | 6.9 |

## CC(=O)[C@H](CS(C)(=O)=O)C(=O)O

| conformer | shape | relative energy (kJ/mol) |
| --- | --- | --- |
| 1 | C1-C2-C4-C5 -28°; C2-C4-C5-S6 -64°; C4-C5-S6-C7 -107°; C2-C4-C10-O11 156°; C4-C10-O12-H22 11°; hydrogen bond O12-H···O3 1.68 Å | 0.0 |
| 2 | C1-C2-C4-C5 -144°; C2-C4-C5-S6 63°; C4-C5-S6-C7 -109°; C2-C4-C10-O11 118°; C4-C10-O12-H22 179° | 0.5 |
| 3 | C1-C2-C4-C5 -135°; C2-C4-C5-S6 81°; C4-C5-S6-C7 -169°; C2-C4-C10-O11 121°; C4-C10-O12-H22 179° | 1.2 |
| 4 | C1-C2-C4-C5 -154°; C2-C4-C5-S6 67°; C4-C5-S6-C7 -107°; C2-C4-C10-O11 -8°; C4-C10-O12-H22 179° | 4.3 |
| 5 | C1-C2-C4-C5 -169°; C2-C4-C5-S6 136°; C4-C5-S6-C7 176°; C2-C4-C10-O11 5°; C4-C10-O12-H22 0°; hydrogen bond O12-H···O8 1.78 Å | 6.3 |

## NC(=O)c1nc2scnc2nc1F

| conformer | shape | relative energy (kJ/mol) |
| --- | --- | --- |
| 1 | H14-N1-C2-O3 0°; N1-C2-C4-N5 0° | 0.0 |
| 2 | H14-N1-C2-O3 -2°; N1-C2-C4-N5 179° | 11.3 |

## CC(C)(C)C(C)(C)CC=O

| conformer | shape | relative energy (kJ/mol) |
| --- | --- | --- |
| 1 | C1-C2-C5-C6 -167°; C2-C5-C8-C9 -167°; C5-C8-C9-O10 117° | 0.0 |
| 2 | C1-C2-C5-C6 45°; C2-C5-C8-C9 60°; C5-C8-C9-O10 -125° | 1.0 |
| 3 | C1-C2-C5-C6 -76°; C2-C5-C8-C9 60°; C5-C8-C9-O10 88° | 3.7 |
| 4 | C1-C2-C5-C6 46°; C2-C5-C8-C9 -90°; C5-C8-C9-O10 -112° | 6.1 |

## CC(=O)OCC(O)COC(C)=O

| conformer | shape | relative energy (kJ/mol) |
| --- | --- | --- |
| 1 | C1-C2-O4-C5 -180°; C2-O4-C5-C6 170°; O4-C5-C6-O7 174°; C5-C6-O7-H19 92°; C5-C6-C8-O9 -38°; hydrogen bond O7-H···O12 1.88 Å | 0.0 |
| 2 | C1-C2-O4-C5 176°; C2-O4-C5-C6 74°; O4-C5-C6-O7 -94°; C5-C6-O7-H19 41°; C5-C6-C8-O9 -61°; hydrogen bond O7-H···O3 1.90 Å | 0.9 |
| 3 | C1-C2-O4-C5 -180°; C2-O4-C5-C6 -179°; O4-C5-C6-O7 170°; C5-C6-O7-H19 155°; C5-C6-C8-O9 154°; hydrogen bond O7-H···O12 1.89 Å | 1.0 |
| 4 | C1-C2-O4-C5 -179°; C2-O4-C5-C6 -83°; O4-C5-C6-O7 180°; C5-C6-O7-H19 102°; C5-C6-C8-O9 -42°; hydrogen bond O7-H···O12 1.88 Å | 2.7 |
| 5 | C1-C2-O4-C5 -178°; C2-O4-C5-C6 94°; O4-C5-C6-O7 69°; C5-C6-O7-H19 -156°; C5-C6-C8-O9 70°; hydrogen bond O7-H···O12 2.02 Å | 3.0 |

## CP(C)CC(=O)OC(=O)CP(C)C

| conformer | shape | relative energy (kJ/mol) |
| --- | --- | --- |
| 1 | C1-P2-C4-C5 67°; P2-C4-C5-O6 -106°; C4-C5-O7-C8 -116°; C5-O7-C8-O9 12°; O7-C8-C10-P11 -91° | 0.0 |
| 2 | C1-P2-C4-C5 -47°; P2-C4-C5-O6 -86°; C4-C5-O7-C8 -145°; C5-O7-C8-O9 18°; O7-C8-C10-P11 -81° | 0.9 |
| 3 | C1-P2-C4-C5 -73°; P2-C4-C5-O6 107°; C4-C5-O7-C8 -23°; C5-O7-C8-O9 -4°; O7-C8-C10-P11 -91° | 2.5 |
| 4 | C1-P2-C4-C5 -51°; P2-C4-C5-O6 -86°; C4-C5-O7-C8 -150°; C5-O7-C8-O9 33°; O7-C8-C10-P11 -162° | 6.3 |
| 5 | C1-P2-C4-C5 172°; P2-C4-C5-O6 -121°; C4-C5-O7-C8 36°; C5-O7-C8-O9 22°; O7-C8-C10-P11 -173° | 10.3 |